**Deprotonation enthalpies of O=CC1CCC(S)C1, calculated (gas phase, 298.15 K, from a machine-learned potential, ±1.9 kJ/mol)**

ion formed	atom	deprotonation enthalpy (kJ/mol)
O=CC1CCC([S-])C1	S	1442.5
O=C[C-]1CCC(S)C1	C	1503.9